Conformers of CC(=O)N1CN[C@@H]2CSC[C@@H]21 (calculated, isolated molecules, atoms numbered as in the SMILES, hydrogens last, ±0.4 kJ/mol):

| conformer | shape | ΔE (kJ/mol) |
| --- | --- | --- |
| 1 | C1-C2-N4-C5 13° | 0.0 |
| 2 | C1-C2-N4-C5 -170° | 6.1 |
| 3 | C1-C2-N4-C5 -4° | 8.9 |
| 4 | C1-C2-N4-C5 -178° | 9.9 |
| 5 | C1-C2-N4-C5 -174° | 17.4 |